Computed conformers (isolated molecules, atoms numbered as in the SMILES, hydrogens last, ±0.1 kcal/mol)

CS(=O)(=O)c1ccnc(C2CC2)n1

conformer  shape                                  ΔE (kcal/mol)
1          C1-S2-C5-C6 136°; N8-C9-C10-C11 -34°   0.00
2          C1-S2-C5-C6 -136°; N8-C9-C10-C11 145°  0.02

CS(=O)(=O)c1ccnc(C=O)n1

conformer  shape                                  ΔE (kcal/mol)
1          C1-S2-C5-C6 148°; N8-C9-C10-O11 -176°  0.00
2          C1-S2-C5-C6 -137°; N8-C9-C10-O11 1°    0.80

CS(=O)(=O)c1ccnc(S(C)(=O)=O)n1

conformer  shape                                   ΔE (kcal/mol)
1          C1-S2-C5-C6 150°; N8-C9-S10-C11 4°      0.00
2          C1-S2-C5-C6 179°; N8-C9-S10-C11 0°      0.07
3          C1-S2-C5-C6 -127°; N8-C9-S10-C11 -148°  0.79

CS(=O)(=O)c1ccnc([N+](=O)[O-])n1

conformer  shape                                   ΔE (kcal/mol)
1          C1-S2-C5-C6 -148°; N8-C9-N10-O11 -139°  0.00
2          C1-S2-C5-C6 147°; N8-C9-N10-O11 -50°    0.03
3          C1-S2-C5-C6 145°; N8-C9-N10-O11 -7°     0.14
4          C1-S2-C5-C6 0°; N8-C9-N10-O11 -2°       6.56

CS(=O)(=O)c1nccc(Cl)n1

conformer  shape              ΔE (kcal/mol)
1          C1-S2-C5-N6 -180°  0.00
2          C1-S2-C5-N6 0°     0.10

CS(=O)(=O)c1nccc(N)n1

conformer  shape                                   ΔE (kcal/mol)
1          C1-S2-C5-N6 2°; C8-C9-N10-H17 15°       0.00
2          C1-S2-C5-N6 -172°; C8-C9-N10-H17 -168°  1.30